## Computed enthalpies of homolysis (gas phase, 298.15 K, ±0.02 eV)

### NC(=O)COC(=S)CC(N)=O

bond: radicals formed | enthalpy of homolysis (eV)
N-H: [NH]C(=O)COC(=S)CC(N)=O + hydrogen atom ([H]) | 4.978
N-H: [NH]C(=O)CC(=S)OCC(N)=O + hydrogen atom ([H]) | 4.953
C-N: amino radical ([NH2]) + NC(=O)CC(=S)OC[C]=O | 4.467
C-N: NC(=O)COC(=S)C[C]=O + amino radical ([NH2]) | 4.385
C-H: NC(=O)[CH]OC(=S)CC(N)=O + hydrogen atom ([H]) | 4.171
C-O: NC(=O)C[O] + NC(=O)C[C]=S | 4.168
C-H: NC(=O)[CH]C(=S)OCC(N)=O + hydrogen atom ([H]) | 3.926
C-C: NC(=O)CO[C]=S + [CH2]C(N)=O | 3.870
C-C: N[C]=O + [CH2]OC(=S)CC(N)=O | 3.852
C-C: [CH2]C(=S)OCC(N)=O + N[C]=O | 3.426
C-O: [CH2]C(N)=O + NC(=O)CC([O])=S | 2.710

### NC(=O)c1ccc2cc(-c3ccccc3)oc2c1

C-C: NC(=O)c1ccc2c[c]oc2c1 + phenyl radical ([c]1ccccc1) | 5.555
C-H: NC(=O)c1ccc2[c]c(-c3ccccc3)oc2c1 + hydrogen atom ([H]) | 5.201
C-H: NC(=O)c1c[c]c2cc(-c3ccccc3)oc2c1 + hydrogen atom ([H]) | 4.927
C-H: NC(=O)c1[c]c2oc(-c3ccccc3)cc2cc1 + hydrogen atom ([H]) | 4.915
C-H: NC(=O)c1ccc2cc(-c3cc[c]cc3)oc2c1 + hydrogen atom ([H]) | 4.903
C-H: NC(=O)c1ccc2cc(-c3[c]cccc3)oc2c1 + hydrogen atom ([H]) | 4.899
C-H: NC(=O)c1ccc2cc(-c3c[c]ccc3)oc2c1 + hydrogen atom ([H]) | 4.894
C-H: NC(=O)c1[c]cc2cc(-c3ccccc3)oc2c1 + hydrogen atom ([H]) | 4.823
N-H: [NH]C(=O)c1ccc2cc(-c3ccccc3)oc2c1 + hydrogen atom ([H]) | 4.765
C-C: N[C]=O + [c]1ccc2cc(-c3ccccc3)oc2c1 | 4.393
C-N: amino radical ([NH2]) + O=[C]c1ccc2cc(-c3ccccc3)oc2c1 | 4.229

### CCC=CC1CCC1

C-H: CCC=[C]C1CCC1 + hydrogen atom ([H]) | 4.704
C-H: CC[C]=CC1CCC1 + hydrogen atom ([H]) | 4.698
C-C: [CH]=CCC + [CH]1CCC1 | 4.444
C-H: [CH2]CC=CC1CCC1 + hydrogen atom ([H]) | 4.404
C-H: CCC=CC1[CH]CC1 + hydrogen atom ([H]) | 4.362
C-C: ethyl radical ([CH2]C) + [CH]=CC1CCC1 | 4.352
C-H: CCC=CC1C[CH]C1 + hydrogen atom ([H]) | 4.348
C-H: CCC=C[C]1CCC1 + hydrogen atom ([H]) | 3.678
C-H: C[CH]C=CC1CCC1 + hydrogen atom ([H]) | 3.663
C-C: methyl radical ([CH3]) + [CH2]C=CC1CCC1 | 3.230

### O=CCC=C=Cc1ccncc1

C-H: O=CCC=C=Cc1[c]cncc1 + hydrogen atom ([H]) | 4.917
C-H: O=CCC=C=Cc1c[c]ncc1 + hydrogen atom ([H]) | 4.648
C-C: [CH]=C=CCC=O + [c]1ccncc1 | 4.113
C-H: O=[C]CC=C=Cc1ccncc1 + hydrogen atom ([H]) | 3.870
C-H: O=CCC=C=[C]c1ccncc1 + hydrogen atom ([H]) | 3.772
C-H: O=CC[C]=C=Cc1ccncc1 + hydrogen atom ([H]) | 3.628
C-H: O=C[CH]C=C=Cc1ccncc1 + hydrogen atom ([H]) | 3.519
C-C: formyl radical ([CH]=O) + [CH2]C=C=Cc1ccncc1 | 3.059
C-C: [CH2]C=O + [CH]=C=Cc1ccncc1 | 2.902

### CCN1CCC(N)CC1=O

C-H: [CH2]CN1CCC(N)CC1=O + hydrogen atom ([H]) | 4.429
N-H: CCN1CCC([NH])CC1=O + hydrogen atom ([H]) | 4.373
C-H: CCN1C[CH]C(N)CC1=O + hydrogen atom ([H]) | 4.349
C-H: CCN1CCC(N)[CH]C1=O + hydrogen atom ([H]) | 4.116
C-H: C[CH]N1CCC(N)CC1=O + hydrogen atom ([H]) | 4.095
C-N: ethyl radical ([CH2]C) + NC1CC[N]C(=O)C1 | 4.011
C-H: CCN1CC[C](N)CC1=O + hydrogen atom ([H]) | 3.961
C-H: CCN1[CH]CC(N)CC1=O + hydrogen atom ([H]) | 3.923
C-N: CCN1CC[CH]CC1=O + amino radical ([NH2]) | 3.757
C-C: methyl radical ([CH3]) + [CH2]N1CCC(N)CC1=O | 3.612

### COc1cc(F)cs1

C-F: COc1c[c]cs1 + fluorine atom ([F]) | 5.439
C-H: COc1cc(F)[c]s1 + hydrogen atom ([H]) | 5.190
C-H: COc1[c]c(F)cs1 + hydrogen atom ([H]) | 5.115
C-O: methoxy radical (C[O]) + Fc1c[c]sc1 | 4.468
C-H: [CH2]Oc1cc(F)cs1 + hydrogen atom ([H]) | 4.276
C-O: methyl radical ([CH3]) + [O]c1cc(F)cs1 | 2.173